Reaction enthalpies from bond strengths (computed, gas phase, 298.15 K, bond dissociation enthalpies in kJ/mol, ±2 kJ/mol)

NC(=O)C(N)C(=O)NC[N+](=O)[O-] + [H][H] (hydrogen) -> N (ammonia) + NC(C=O)C(=O)NC[N+](=O)[O-]: ΔH 40.7 kJ/mol
  broken: N-C in NC(=O)C(N)C(=O)NC[N+](=O)[O-] 446.2, H-H in [H][H] (hydrogen) 435.4
  formed: N-H in N (ammonia) 448.6, C-H in NC(C=O)C(=O)NC[N+](=O)[O-] 392.3